**Conformers, calculated (gas phase, atoms numbered as in the SMILES, hydrogens last, ±0.1 kcal/mol)**

**C=C/C(=C\OC)C1CC1**

conformer: shape, relative energy (kcal/mol)
- 1: C1-C2-C3-C4 -180°; C3-C4-O5-C6 169°; C2-C3-C7-C8 -148°, 0.00
- 2: C1-C2-C3-C4 179°; C3-C4-O5-C6 178°; C2-C3-C7-C8 78°, 0.01
- 3: C1-C2-C3-C4 -10°; C3-C4-O5-C6 -166°; C2-C3-C7-C8 147°, 2.82
- 4: C1-C2-C3-C4 179°; C3-C4-O5-C6 -5°; C2-C3-C7-C8 -146°, 4.44
- 5: C1-C2-C3-C4 177°; C3-C4-O5-C6 -12°; C2-C3-C7-C8 -146°, 4.51

**C=C/C(=C/SC)C1CC1**

- 1: C1-C2-C3-C4 -175°; C3-C4-S5-C6 -176°; C2-C3-C7-C8 132°, 0.00
- 2: C1-C2-C3-C4 38°; C3-C4-S5-C6 -167°; C2-C3-C7-C8 27°, 2.50
- 3: C1-C2-C3-C4 36°; C3-C4-S5-C6 -169°; C2-C3-C7-C8 37°, 2.55

**C=C/C(=C\SC)C1CC1**

- 1: C1-C2-C3-C4 174°; C3-C4-S5-C6 156°; C2-C3-C7-C8 82°, 0.00
- 2: C1-C2-C3-C4 180°; C3-C4-S5-C6 173°; C2-C3-C7-C8 -149°, 0.11
- 3: C1-C2-C3-C4 176°; C3-C4-S5-C6 -74°; C2-C3-C7-C8 -148°, 2.23
- 4: C1-C2-C3-C4 -32°; C3-C4-S5-C6 -159°; C2-C3-C7-C8 79°, 2.45
- 5: C1-C2-C3-C4 29°; C3-C4-S5-C6 163°; C2-C3-C7-C8 79°, 2.87

**C=C/C(=C/[SiH3])C1CC1**

- 1: C1-C2-C3-C4 -177°; C2-C3-C6-C7 139°, 0.00
- 2: C1-C2-C3-C4 34°; C2-C3-C6-C7 118°, 2.80

**C=C/C(=C/c1ccc(OC)cc1)C1CC1**

- 1: C1-C2-C3-C4 177°; C3-C4-C5-C6 34°; C7-C8-O9-C10 -179°; C2-C3-C13-C14 -66°, 0.00
- 2: C1-C2-C3-C4 -178°; C3-C4-C5-C6 -34°; C7-C8-O9-C10 1°; C2-C3-C13-C14 136°, 0.03
- 3: C1-C2-C3-C4 37°; C3-C4-C5-C6 34°; C7-C8-O9-C10 -1°; C2-C3-C13-C14 -135°, 2.51
- 4: C1-C2-C3-C4 36°; C3-C4-C5-C6 153°; C7-C8-O9-C10 180°; C2-C3-C13-C14 125°, 3.33

**C=C/C(=C\c1ccc(OC)cc1)C1CC1**

- 1: C1-C2-C3-C4 172°; C3-C4-C5-C6 -42°; C7-C8-O9-C10 -1°; C2-C3-C13-C14 156°, 0.00
- 2: C1-C2-C3-C4 -173°; C3-C4-C5-C6 41°; C7-C8-O9-C10 -1°; C2-C3-C13-C14 73°, 0.55
- 3: C1-C2-C3-C4 -175°; C3-C4-C5-C6 44°; C7-C8-O9-C10 -180°; C2-C3-C13-C14 145°, 0.60
- 4: C1-C2-C3-C4 48°; C3-C4-C5-C6 42°; C7-C8-O9-C10 0°; C2-C3-C13-C14 -156°, 3.97